## Calculated reaction thermochemistry (gas phase, 298.15 K, machine-learned potential, ±0.03 eV)

reaction	heat of reaction (eV)
CN(C)BCB(O)O + chlorine, ClCl -> CN(C)BC(Cl)B(O)O + hydrogen chloride, Cl	-1.230
CN(C)BCCc1ccccc1 + methane, C -> CCBN(C)C + toluene, Cc1ccccc1	0.196
CN(C)BCOC(F)(F)F + chlorine, ClCl -> CN(BCOC(F)(F)F)CCl + hydrogen chloride, Cl	-1.300
CN(C)BC[N+](=O)[O-] + chlorine, ClCl -> CN(C)BC(Cl)[N+](=O)[O-] + hydrogen chloride, Cl	-1.051
COBCCN + methane, C -> CBOC + ethylamine, CCN	0.050
COC(=O)BCP(C)C + chlorine, ClCl -> COC(=O)BCP(C)CCl + hydrogen chloride, Cl	-1.179
COCBc1ccc(OC)cc1 + chlorine, ClCl -> COCBc1ccc(OC)c(Cl)c1 + hydrogen chloride, Cl	-1.138
COc1ccc(BCC2CO2)cc1 + water, O -> COc1ccc(BCC(O)CO)cc1	-0.916
COc1ccc(BCCF)cc1 + methane, C -> CCBc1ccc(OC)cc1 + fluoromethane, CF	0.341